Calculated electron affinities of radicals (gas phase, 298.15 K, ±0.02 eV)

radical,anion,electron affinity (eV)
CC(C)(C)C1=N[N]C(C2CCC2)=C1,CC(C)(C)c1cc(C2CCC2)[n-]n1,2.758